**Bracelet cut from gold, Au34, calculated**

Root-mean-square spreads of the atoms along three axes (Å): as cut 6.4 × 5.6 × 1.0, relaxed 3.4 × 2.5 × 1.5

Energy released: 27.9 eV, error not measured

---

**Horse cut from silicon, H80Si71, heated, 1.5 ps at each temperature**

| temperature (K) | bonds left from before heating | pieces | outcome |
| --- | --- | --- | --- |
| 300 | 100% | 1 | holds its shape |
| 700 | 100% | 1 | holds its shape |
| 1100 | 100% | 1 | holds its shape |
| 1600 | 100% | 1 | holds its shape |
| 2200 | 100% | 2 | loses a piece |

Pieces at the end of 2200 K: H79Si71 and H

---

**Ladder cut from table salt, Na18Cl18, heated, 1.5 ps at each temperature**

| temperature (K) | bonds left from before heating | pieces | outcome |
| --- | --- | --- | --- |
| 300 | 100% | 1 | holds its shape |
| 700 | 98% | 1 | holds its shape |
| 1100 | 90% | 1 | bends but holds |
| 1600 | 63% | 1 | loses its order |
| 2200 | 32% | 1 | loses its order |